Computed tautomeric equilibria (isolated molecules, 298.15 K, ±0.9 kcal/mol)

tautomer A: tautomer B | ΔH (A to B) (kcal/mol) | ΔG (A to B) (kcal/mol)
- CC(C)(C)C1=NNC(=NS(=O)(=O)C23CCCC2NNC3)C1: CC(C)(C)c1cc(NS(=O)(=O)C23CCCC2NNC3)n[nH]1 | -8.4 | -7.5
- CC(C)(C)C1=NN=C(NS(=O)(=O)C23CCCC2NNC3)C1: CC(C)(C)c1cc(NS(=O)(=O)C23CCCC2NNC3)n[nH]1 | -16.5 | -16.1
- CC(C)(C)c1cc(NS(=O)(=O)C23CCCC2NNC3)[nH]n1: CC(C)(C)c1cc(NS(=O)(=O)C23CCCC2NNC3)n[nH]1 | -3.2 | -2.9
- CC(C)(C)c1cc(=NS(=O)(=O)C23CCCC2NNC3)[nH][nH]1: CC(C)(C)c1cc(NS(=O)(=O)C23CCCC2NNC3)n[nH]1 | -11.3 | -11.3
- CSc1cc(C(C)(C)C)[nH]n1: CSc1cc(C(C)(C)C)n[nH]1 | 0.4 | 0.3